Relaxed molecules, computed positions (Å). Atoms in no particular order

atom x y z
H1 -0.643 1.210 -1.366
H2 1.081 0.889 -1.718
C3 -0.150 -0.829 -1.782
C4 0.310 2.107 1.324
H5 -0.214 -0.921 2.530
C6 0.179 0.503 -1.245
C7 -2.543 -0.308 -1.170
H8 -1.922 -1.511 -2.757
H9 0.908 2.853 0.800
S10 0.951 -1.879 -2.362
Si11 0.590 0.403 0.628
N12 -3.260 0.474 -0.711
H13 -1.677 -2.207 -1.172
H14 3.035 0.637 0.340
C15 -0.503 -0.846 1.480
H16 2.548 -1.053 0.239
C17 2.372 -0.116 0.767
C18 -1.609 -1.279 -1.740
H19 2.652 -0.257 1.813
H20 -0.739 2.389 1.236
H21 -0.391 -1.840 1.043
H22 -1.554 -0.563 1.442
H23 0.581 2.144 2.380

Bonds of each atom but hydrogen, with their lengths:
C3: C6 1.473, S10 1.628, C18 1.527
C4: H9 1.090, Si11 1.862, H20 1.090, H23 1.091
C6: H1 1.091, H2 1.089, C3 1.473, Si11 1.920
C7: N12 1.156, C18 1.463
S10: C3 1.628
Si11: C4 1.862, C6 1.920, C15 1.866, C17 1.861
N12: C7 1.156
C15: H5 1.092, Si11 1.866, H21 1.092, H22 1.089
C17: Si11 1.861, H14 1.090, H16 1.090, H19 1.092
C18: C3 1.527, C7 1.463, H8 1.089, H13 1.090

Double bond: C3=S10
Triple bond: C7#N12

SMILES: C[Si](C)(C)CC(=S)CC#N

Atoms in the order of the SMILES: C15, Si11, C17, C4, C6, C3, S10, C18, C7, N12


atom x y z
H1 -1.744 2.267 -1.287
C2 2.451 -0.798 0.379
H3 2.482 -1.872 0.513
H4 -1.250 1.532 1.826
C5 0.144 -0.916 -0.582
H6 -0.035 -0.734 -1.643
H7 -1.966 -1.020 -0.153
O8 -1.580 1.315 -1.271
N9 -1.431 1.912 0.905
C10 -1.377 0.998 0.028
H11 3.321 -0.233 0.683
H12 1.386 0.879 -0.266
C13 -1.096 -0.465 0.201
C14 1.384 -0.200 -0.147
H15 0.276 -1.990 -0.450
H16 -0.966 -0.673 1.261

Bonds of each atom but hydrogen, with their lengths:
C2: H3 1.083, H11 1.081, C14 1.331
C5: H6 1.091, C13 1.534, C14 1.496, H15 1.090
O8: H1 0.966, C10 1.352
N9: H4 1.013, C10 1.268
C10: O8 1.352, N9 1.268, C13 1.500
C13: C5 1.534, H7 1.091, C10 1.500, H16 1.088
C14: C2 1.331, C5 1.496, H12 1.086

Double bonds: C2=C14, N9=C10

SMILES: C=CCCC(=N)O

Atoms in the order of the SMILES: C2, C14, C5, C13, C10, N9, O8


atom x y z
C1 -2.363 0.785 -1.151
F2 -3.526 0.291 -0.659
F3 2.497 0.261 -0.492
H4 1.797 0.918 1.246
F5 -2.361 2.120 -0.919
F6 3.056 -0.613 1.430
H7 -2.358 0.629 -2.228
H8 0.621 -1.292 1.686
C9 -1.224 0.155 -0.488
C10 2.041 -0.020 0.752
H11 1.216 -1.867 0.126
C12 0.880 -0.987 0.673
C13 -0.276 -0.381 0.024

Bonds of each atom but hydrogen, with their lengths:
C1: F2 1.356, F5 1.355, H7 1.088, C9 1.461
F2: C1 1.356
F3: C10 1.354
F5: C1 1.355
F6: C10 1.357
C9: C1 1.461, C13 1.203
C10: F3 1.354, H4 1.088, F6 1.357, C12 1.513
C12: H8 1.089, C10 1.513, H11 1.089, C13 1.458
C13: C9 1.203, C12 1.458

Triple bond: C9#C13

SMILES: FC(F)C#CCC(F)F

Atoms in the order of the SMILES: F2, C1, F5, C9, C13, C12, C10, F6, F3